## Reaction enthalpies from bond strengths (calculated, gas phase, 298.15 K, bond dissociation enthalpies in kJ/mol, ±3 kJ/mol)

O=C(Nc1ncco1)C1CCOCC1 + water (O) → OC1CCOCC1 + O=CNc1ncco1; broken C-C in O=C(Nc1ncco1)C1CCOCC1 371, O-H in water (O) 496; formed C-O in OC1CCOCC1 401, C-H in O=CNc1ncco1 403; ΔH 867 - 804 = 63 kJ/mol